**Computed bond dissociation enthalpy by substituent (isolated molecules, 298.15 K, from a machine-learned potential, ±0.5 kcal/mol)**

substituent: molecule; product; bond dissociation enthalpy (kcal/mol)
hydroxy: CS(=O)(=O)c1cocc1O; CS(=O)(=O)c1[c]occ1O + [H]; 120.7
acetamido: CC(=O)Nc1cocc1S(C)(=O)=O; CC(=O)Nc1co[c]c1S(C)(=O)=O + [H]; 121.2
methyl: Cc1cocc1S(C)(=O)=O; Cc1co[c]c1S(C)(=O)=O + [H]; 121.6
vinyl: C=Cc1cocc1S(C)(=O)=O; C=Cc1co[c]c1S(C)(=O)=O + [H]; 121.9
carbamoyl: CS(=O)(=O)c1cocc1C(N)=O; CS(=O)(=O)c1[c]occ1C(N)=O + [H]; 122.2